Conformers (calculated, gas phase, atoms numbered as in the SMILES, hydrogens last, from a machine-learned potential, ±0.004 eV)

FC/C=C\CC(F)(F)F:

| conformer | shape | ΔE (eV) |
| --- | --- | --- |
| 1 | F1-C2-C3-C4 -131°; C3-C4-C5-C6 -91°; C4-C5-C6-F7 -58° | 0.000 |
| 2 | F1-C2-C3-C4 -4°; C3-C4-C5-C6 -116°; C4-C5-C6-F7 -176° | 0.034 |
| 3 | F1-C2-C3-C4 -162°; C3-C4-C5-C6 3°; C4-C5-C6-F7 65° | 0.184 |

Nc1ccc([C@H]2C(=O)NC(=O)[C@@H]2CCl)cc1:

| conformer | shape | ΔE (eV) |
| --- | --- | --- |
| 1 | H17-N1-C2-C3 27°; C4-C5-C6-C7 -44°; C10-C12-C13-Cl14 -65° | 0.000 |
| 2 | H17-N1-C2-C3 -27°; C4-C5-C6-C7 -51°; C10-C12-C13-Cl14 178° | 0.056 |
| 3 | H17-N1-C2-C3 157°; C4-C5-C6-C7 133°; C10-C12-C13-Cl14 77° | 0.160 |
| 4 | H17-N1-C2-C3 27°; C4-C5-C6-C7 -124°; C10-C12-C13-Cl14 80° | 0.176 |
| 5 | H17-N1-C2-C3 -157°; C4-C5-C6-C7 -82°; C10-C12-C13-Cl14 65° | 0.177 |

C=Cc1ccc(SC)cc1:

| conformer | shape | ΔE (eV) |
| --- | --- | --- |
| 1 | C1-C2-C3-C4 174°; C5-C6-S7-C8 1° | 0.000 |
| 2 | C1-C2-C3-C4 -173°; C5-C6-S7-C8 -179° | 0.006 |